Calculated vibrations of C=C(C)CC(=O)/C=C(/O)C#CC, C10H12O2 (isolated molecules, harmonic)

Harmonic vibrations (cm^-1): 19, 26, 36, 53, 69, 119, 158, 170, 187, 190, 296, 344, 352, 355, 387, 410, 412, 489, 560, 624, 649, 679, 700, 771, 837, 868, 915, 931, 953, 998, 1031, 1052, 1055, 1069, 1078, 1132, 1205, 1253, 1285, 1309, 1323, 1416, 1420, 1439, 1450, 1472, 1487, 1488, 1490, 1499, 1661, 1702, 1742, 2300, 3032, 3048, 3051, 3093, 3110, 3127, 3131, 3131, 3141, 3199, 3230, 3828
Zero-point energy: 5.272 eV
Entropy at 298.15 K (vibrations below 60 cm^-1 counted as 60): 499.5 J/(mol K)
Rotational constants (GHz): 1.584, 0.466, 0.399